# Conformers (computed, isolated molecules, atoms numbered as in the SMILES, hydrogens last, ±0.1 kcal/mol)

## CC(C)CN(C)C(=O)CC(=O)O

conformer	shape	energy above the lowest (kcal/mol)
1	C1-C2-C4-N5 -60°; C2-C4-N5-C6 -65°; C4-N5-C7-O8 -173°; N5-C7-C9-C10 177°; C7-C9-C10-O11 -179°; hydrogen bond O12-H···O8 1.63 Å	0.00
2	C1-C2-C4-N5 178°; C2-C4-N5-C6 -68°; C4-N5-C7-O8 4°; N5-C7-C9-C10 173°; C7-C9-C10-O11 -173°; hydrogen bond O12-H···O8 1.64 Å	0.14
3	C1-C2-C4-N5 -59°; C2-C4-N5-C6 106°; C4-N5-C7-O8 2°; N5-C7-C9-C10 -179°; C7-C9-C10-O11 179°; hydrogen bond O12-H···O8 1.63 Å	0.57
4	C1-C2-C4-N5 59°; C2-C4-N5-C6 -93°; C4-N5-C7-O8 178°; N5-C7-C9-C10 -164°; C7-C9-C10-O11 166°; hydrogen bond O12-H···O8 1.65 Å	0.64
5	C1-C2-C4-N5 62°; C2-C4-N5-C6 -91°; C4-N5-C7-O8 -4°; N5-C7-C9-C10 -173°; C7-C9-C10-O11 174°; hydrogen bond O12-H···O8 1.64 Å	1.43

## CC(C)CN(C)C(=O)CC1CC1

conformer	shape	energy above the lowest (kcal/mol)
1	C1-C2-C4-N5 177°; C2-C4-N5-C6 -69°; C4-N5-C7-O8 5°; N5-C7-C9-C10 -90°; C7-C9-C10-C11 -45°	0.00
2	C1-C2-C4-N5 179°; C2-C4-N5-C6 -75°; C4-N5-C7-O8 -2°; N5-C7-C9-C10 -174°; C7-C9-C10-C11 159°	0.18
3	C1-C2-C4-N5 61°; C2-C4-N5-C6 70°; C4-N5-C7-O8 -179°; N5-C7-C9-C10 -88°; C7-C9-C10-C11 -44°	0.19
4	C1-C2-C4-N5 176°; C2-C4-N5-C6 107°; C4-N5-C7-O8 5°; N5-C7-C9-C10 175°; C7-C9-C10-C11 -89°	0.23
5	C1-C2-C4-N5 61°; C2-C4-N5-C6 -108°; C4-N5-C7-O8 -5°; N5-C7-C9-C10 177°; C7-C9-C10-C11 -159°	0.27

## CC(C)CN(C)C(=O)CCN

conformer	shape	energy above the lowest (kcal/mol)
1	C1-C2-C4-N5 -59°; C2-C4-N5-C6 -67°; C4-N5-C7-O8 6°; N5-C7-C9-C10 172°; C7-C9-C10-N11 -65°	0.00
2	C1-C2-C4-N5 176°; C2-C4-N5-C6 -65°; C4-N5-C7-O8 -173°; N5-C7-C9-C10 -180°; C7-C9-C10-N11 68°; hydrogen bond N11-H···O8 2.29 Å	0.08
3	C1-C2-C4-N5 60°; C2-C4-N5-C6 -107°; C4-N5-C7-O8 -5°; N5-C7-C9-C10 -176°; C7-C9-C10-N11 67°; hydrogen bond N11-H···O8 2.29 Å	0.52
4	C1-C2-C4-N5 177°; C2-C4-N5-C6 107°; C4-N5-C7-O8 4°; N5-C7-C9-C10 -178°; C7-C9-C10-N11 67°; hydrogen bond N11-H···O8 2.29 Å	0.54
5	C1-C2-C4-N5 176°; C2-C4-N5-C6 -66°; C4-N5-C7-O8 -174°; N5-C7-C9-C10 -180°; C7-C9-C10-N11 66°	1.00

## CC(C)CN(C)C(=O)CCO

conformer	shape	energy above the lowest (kcal/mol)
1	C1-C2-C4-N5 177°; C2-C4-N5-C6 -64°; C4-N5-C7-O8 -172°; N5-C7-C9-C10 175°; C7-C9-C10-O11 63°; hydrogen bond O11-H···O8 2.04 Å	0.00
2	C1-C2-C4-N5 177°; C2-C4-N5-C6 -65°; C4-N5-C7-O8 -173°; N5-C7-C9-C10 180°; C7-C9-C10-O11 -62°; hydrogen bond O11-H···O8 2.05 Å	0.06
3	C1-C2-C4-N5 -175°; C2-C4-N5-C6 81°; C4-N5-C7-O8 3°; N5-C7-C9-C10 -178°; C7-C9-C10-O11 -62°; hydrogen bond O11-H···O8 2.06 Å	0.40
4	C1-C2-C4-N5 -60°; C2-C4-N5-C6 107°; C4-N5-C7-O8 4°; N5-C7-C9-C10 -178°; C7-C9-C10-O11 -62°; hydrogen bond O11-H···O8 2.06 Å	0.50
5	C1-C2-C4-N5 -179°; C2-C4-N5-C6 -99°; C4-N5-C7-O8 177°; N5-C7-C9-C10 -177°; C7-C9-C10-O11 61°; hydrogen bond O11-H···O8 2.08 Å	1.23

## CC(C)CN(C)C(=O)CN

conformer	shape	energy above the lowest (kcal/mol)
1	C1-C2-C4-N5 -61°; C2-C4-N5-C6 -65°; C4-N5-C7-O8 -172°; N5-C7-C9-N10 177°; C7-C9-N10-H25 -57°	0.00
2	C1-C2-C4-N5 -179°; C2-C4-N5-C6 66°; C4-N5-C7-O8 -5°; N5-C7-C9-N10 -179°; C7-C9-N10-H25 -54°	0.06
3	C1-C2-C4-N5 61°; C2-C4-N5-C6 -107°; C4-N5-C7-O8 -5°; N5-C7-C9-N10 -180°; C7-C9-N10-H25 58°	0.45
4	C1-C2-C4-N5 179°; C2-C4-N5-C6 99°; C4-N5-C7-O8 -174°; N5-C7-C9-N10 170°; C7-C9-N10-H25 -67°	1.03
5	C1-C2-C4-N5 60°; C2-C4-N5-C6 -104°; C4-N5-C7-O8 -5°; N5-C7-C9-N10 -169°; C7-C9-N10-H25 -18°; hydrogen bond N10-H···O8 2.10 Å	1.16

## CC(C)CN(C)C(=O)C[SiH3]

conformer	shape	energy above the lowest (kcal/mol)
1	C1-C2-C4-N5 177°; C2-C4-N5-C6 -64°; C4-N5-C7-O8 -170°; N5-C7-C9-Si10 175°	0.00
2	C1-C2-C4-N5 61°; C2-C4-N5-C6 80°; C4-N5-C7-O8 5°; N5-C7-C9-Si10 -91°	0.35
3	C1-C2-C4-N5 -59°; C2-C4-N5-C6 -68°; C4-N5-C7-O8 5°; N5-C7-C9-Si10 -89°	0.35
4	C1-C2-C4-N5 -60°; C2-C4-N5-C6 -66°; C4-N5-C7-O8 -172°; N5-C7-C9-Si10 81°	0.35
5	C1-C2-C4-N5 62°; C2-C4-N5-C6 83°; C4-N5-C7-O8 5°; N5-C7-C9-Si10 178°	0.41